Computed positions (bohr) and forces (hartree/bohr, ±0.00018), a distorted molecule. Atoms in the order of the SMILES, hydrogens last

O=S(=O)(O)OC/C=C/CCl

Energy above the relaxed shape: 0.2081 hartree

| atom | x (bohr) | y (bohr) | z (bohr) | Fx (hartree/bohr) | Fy (hartree/bohr) | Fz (hartree/bohr) |
| --- | --- | --- | --- | --- | --- | --- |
| O1 | -2.810 | 5.482 | 4.049 | 0.0357 | -0.0473 | -0.0152 |
| S2 | -1.584 | 3.672 | 2.417 | -0.0007 | -0.0853 | -0.1987 |
| O3 | -1.346 | 3.735 | -0.552 | 0.0104 | 0.0616 | 0.0888 |
| O4 | -3.282 | 0.946 | 1.912 | -0.0207 | 0.0312 | 0.1099 |
| O5 | 1.268 | 2.533 | 3.085 | -0.0545 | 0.0567 | 0.0649 |
| C6 | 2.954 | 1.703 | 1.203 | -0.0823 | -0.2320 | 0.2340 |
| C7 | 1.665 | -0.867 | 0.387 | 0.0578 | -0.0350 | 0.1084 |
| C8 | 0.915 | -1.458 | -1.826 | -0.0268 | -0.0092 | -0.0798 |
| C9 | -0.189 | -3.923 | -2.726 | -0.0338 | -0.0050 | 0.0709 |
| Cl10 | -3.841 | -3.541 | -2.777 | 0.0315 | -0.0006 | -0.0012 |
| H11 | -3.044 | -0.038 | 0.427 | 0.0199 | 0.0119 | -0.0205 |
| H12 | 2.966 | 2.553 | -0.131 | -0.0001 | 0.2052 | -0.2922 |
| H13 | 4.642 | 1.799 | 2.149 | 0.0430 | -0.0166 | 0.0197 |
| H14 | 1.449 | -2.519 | 1.899 | 0.0096 | 0.0425 | -0.0255 |
| H15 | 0.896 | 0.028 | -3.229 | 0.0029 | -0.0002 | -0.0074 |
| H16 | 0.013 | -5.594 | -1.318 | 0.0015 | 0.0316 | -0.0282 |
| H17 | 0.292 | -4.350 | -4.586 | 0.0065 | -0.0095 | -0.0279 |